# Calculated bond strengths of BrC12CCOC1NCS2 (isolated molecules, 298.15 K, some bonds left out, from a machine-learned potential, ±0.5 kcal/mol)

| bond | radicals formed | bond dissociation enthalpy (kcal/mol) |
| --- | --- | --- |
| C-Br | bromine atom, [Br] + C1C[C]2SCNC2O1 | 65.1 |
| C-H | BrC12CCOC1N[CH]S2 + hydrogen atom, [H] | 89.5 |
| C-H | BrC12C[CH]OC1NCS2 + hydrogen atom, [H] | 93.9 |
| C-H | BrC12[CH]COC1NCS2 + hydrogen atom, [H] | 96.3 |
| N-H | BrC12CCOC1[N]CS2 + hydrogen atom, [H] | 97.0 |